Calculated bond lengths and angles (isolated molecules, atoms numbered as in the SMILES, hydrogens last)

COCO[N+](=O)[O-]

bond: length (Å)
C1-O2: 1.422
O2-C3: 1.372
C3-O4: 1.436
O4-N5: 1.420
N5=O6: 1.201
N5-O7: 1.196

angle: value (degrees)
C1-O2-C3: 113.2
O2-C3-O4: 112.5
C3-O4-N5: 113.2
O4-N5-O6: 117.8
O4-N5-O7: 112.2
O6-N5-O7: 130.0

COC(=O)C[C@H](N=O)c1ccco1

bond: length (Å)
C1-O2: 1.433
O2-C3: 1.337
C3=O4: 1.205
C3-C5: 1.506
C5-C6: 1.514
C6-N7: 1.523
N7=O8: 1.201
C6-C9: 1.482
C9:C10: 1.357
C10:C11: 1.432
C11:C12: 1.354
C12:O13: 1.359
O13:C9: 1.364

angle: value (degrees)
C1-O2-C3: 114.4
O2-C3-O4: 123.9
O2-C3-C5: 111.5
O4-C3-C5: 124.6
C3-C5-C6: 111.4
C5-C6-N7: 112.9
C5-C6-C9: 113.8
N7-C6-C9: 106.6
C6-N7-O8: 113.6
C6-C9-C10: 133.5
C6-C9-O13: 116.2
C10-C9-O13: 110.2
C9-C10-C11: 106.3
C10-C11-C12: 106.0

CN[C@H]1CS[C@]2(C)CSCC[C@H]12

bond: length (Å)
C1-N2: 1.457
N2-C3: 1.451
C3-C4: 1.535
C4-S5: 1.817
S5-C6: 1.843
C6-C7: 1.521
C6-C8: 1.535
C8-S9: 1.809
S9-C10: 1.806
C10-C11: 1.520
C11-C12: 1.529
C12-C3: 1.530
C12-C6: 1.536

angle: value (degrees)
C1-N2-C3: 113.5
N2-C3-C4: 115.0
N2-C3-C12: 111.6
C4-C3-C12: 105.5
C3-C4-S5: 106.8
C4-S5-C6: 94.9
S5-C6-C7: 108.8
S5-C6-C8: 107.6
S5-C6-C12: 104.1
C7-C6-C8: 111.0
C7-C6-C12: 112.7
C8-C6-C12: 112.3
C6-C8-S9: 113.8
C8-S9-C10: 96.3

CN[C@H]1CS[C@@]2(C)CSCC[C@H]12

bond: length (Å)
C1-N2: 1.456
N2-C3: 1.451
C3-C4: 1.545
C4-S5: 1.825
S5-C6: 1.837
C6-C7: 1.527
C6-C8: 1.526
C8-S9: 1.814
S9-C10: 1.811
C10-C11: 1.525
C11-C12: 1.520
C12-C3: 1.522
C12-C6: 1.532

angle: value (degrees)
C1-N2-C3: 113.4
N2-C3-C4: 114.7
N2-C3-C12: 111.4
C4-C3-C12: 105.6
C3-C4-S5: 108.0
C4-S5-C6: 94.0
S5-C6-C7: 109.2
S5-C6-C8: 109.7
S5-C6-C12: 102.7
C7-C6-C8: 111.2
C7-C6-C12: 114.4
C8-C6-C12: 109.3
C6-C8-S9: 111.8
C8-S9-C10: 99.0

CN[C@H]1CS[C@@]2(C)CSCC[C@@H]12

bond: length (Å)
C1-N2: 1.454
N2-C3: 1.450
C3-C4: 1.529
C4-S5: 1.816
S5-C6: 1.837
C6-C7: 1.532
C6-C8: 1.532
C8-S9: 1.797
S9-C10: 1.801
C10-C11: 1.519
C11-C12: 1.529
C12-C3: 1.547
C12-C6: 1.539

angle: value (degrees)
C1-N2-C3: 113.7
N2-C3-C4: 109.8
N2-C3-C12: 117.6
C4-C3-C12: 106.4
C3-C4-S5: 107.2
C4-S5-C6: 94.5
S5-C6-C7: 109.7
S5-C6-C8: 110.5
S5-C6-C12: 104.7
C7-C6-C8: 106.2
C7-C6-C12: 110.8
C8-C6-C12: 115.0
C6-C8-S9: 116.9
C8-S9-C10: 96.0

CCc1cc(P(C)C)ccc1C(=O)Nc1ccc(F)nn1

bond: length (Å)
C1-C2: 1.528
C2-C3: 1.506
C3:C4: 1.394
C4:C5: 1.396
C5-P6: 1.836
P6-C7: 1.838
P6-C8: 1.838
C5:C9: 1.394
C9:C10: 1.389
C10:C11: 1.395
C11-C12: 1.494
C12=O13: 1.218
C12-N14: 1.373
N14-C15: 1.393
C15:C16: 1.407
C16:C17: 1.370
C17:C18: 1.394
C18-F19: 1.330
C18:N20: 1.304
N20:N21: 1.335
C11:C3: 1.404
N21:C15: 1.327

angle: value (degrees)
C1-C2-C3: 112.1
C2-C3-C4: 118.7
C2-C3-C11: 123.6
C4-C3-C11: 117.8
C3-C4-C5: 122.7
C4-C5-P6: 123.5
C4-C5-C9: 118.3
P6-C5-C9: 118.2
C5-P6-C7: 100.1
C5-P6-C8: 100.4
C7-P6-C8: 99.0
C5-C9-C10: 120.2
C9-C10-C11: 120.7
C10-C11-C12: 119.2